# Computed bond lengths and angles (isolated molecules, atoms numbered as in the SMILES, hydrogens last)

## C(=C/[C@H]1[C@H]2CCCCC[C@@H]2[C@@H]2CCNC[C@@H]12)/c1ccncn1

bond: length (Å)
- C1=C2: 1.343
- C2-C3: 1.496
- C3-C4: 1.546
- C4-C5: 1.544
- C5-C6: 1.530
- C6-C7: 1.542
- C7-C8: 1.530
- C8-C9: 1.530
- C9-C10: 1.528
- C10-C11: 1.549
- C11-C12: 1.520
- C12-C13: 1.528
- C13-N14: 1.461
- N14-C15: 1.465
- C15-C16: 1.513
- C1-C17: 1.465
- C17:C18: 1.397
- C18:C19: 1.383
- C19:N20: 1.336
- N20:C21: 1.332
- C21:N22: 1.331
- C16-C3: 1.537
- N22:C17: 1.343
- C10-C4: 1.548
- C16-C11: 1.529

angle: value (degrees)
- C2-C1-C17: 128.4
- C1-C2-C3: 129.0
- C2-C3-C4: 111.7
- C2-C3-C16: 112.8
- C4-C3-C16: 99.2
- C3-C4-C5: 116.8
- C3-C4-C10: 105.4
- C5-C4-C10: 115.3
- C4-C5-C6: 115.2
- C5-C6-C7: 115.8
- C6-C7-C8: 116.7
- C7-C8-C9: 116.6
- C8-C9-C10: 112.7
- C9-C10-C11: 117.2

## C=C[C@@H](N/C=C\CC)OC(F)(F)F

bond: length (Å)
- C1=C2: 1.330
- C2-C3: 1.498
- C3-N4: 1.407
- N4-C5: 1.401
- C5=C6: 1.335
- C6-C7: 1.498
- C7-C8: 1.526
- C3-O9: 1.482
- O9-C10: 1.331
- C10-F11: 1.343
- C10-F12: 1.345
- C10-F13: 1.321

angle: value (degrees)
- C1-C2-C3: 124.0
- C2-C3-N4: 113.0
- C2-C3-O9: 106.5
- N4-C3-O9: 110.4
- C3-N4-C5: 118.0
- N4-C5-C6: 126.1
- C5-C6-C7: 126.7
- C6-C7-C8: 111.7
- C3-O9-C10: 115.7
- O9-C10-F11: 113.0
- O9-C10-F12: 112.6
- O9-C10-F13: 109.1
- F11-C10-F12: 105.9
- F11-C10-F13: 108.0

## CC(C)c1cocc1N

bond: length (Å)
- C1-C2: 1.531
- C2-C3: 1.523
- C2-C4: 1.497
- C4:C5: 1.357
- C5:O6: 1.356
- O6:C7: 1.367
- C7:C8: 1.357
- C8-N9: 1.404
- C8:C4: 1.439

angle: value (degrees)
- C1-C2-C3: 110.1
- C1-C2-C4: 110.9
- C3-C2-C4: 111.9
- C2-C4-C5: 129.0
- C2-C4-C8: 125.8
- C5-C4-C8: 105.2
- C4-C5-O6: 111.6
- C5-O6-C7: 106.4
- O6-C7-C8: 110.3
- C7-C8-N9: 128.8
- C7-C8-C4: 106.5
- N9-C8-C4: 124.4